Calculated bond strengths (gas phase, 298.15 K, some bonds left out, from a machine-learned potential, ±2 kJ/mol):

**COCC(Nc1ccc([N+](=O)[O-])cc1)C(=O)O**

bond	radicals formed	bond dissociation enthalpy (kJ/mol)
C-H	COCC(Nc1c[c]c([N+](=O)[O-])cc1)C(=O)O + [H]	481
C-H	COCC(Nc1[c]cc([N+](=O)[O-])cc1)C(=O)O + [H]	471
C-O	COCC([C]=O)Nc1ccc([N+](=O)[O-])cc1 + [OH]	454
C-N	COCC([NH])C(=O)O + O=[N+]([O-])c1cc[c]cc1	431
C-H	[CH2]OCC(Nc1ccc([N+](=O)[O-])cc1)C(=O)O + [H]	407
C-H	CO[CH]C(Nc1ccc([N+](=O)[O-])cc1)C(=O)O + [H]	403
N-H	COCC([N]c1ccc([N+](=O)[O-])cc1)C(=O)O + [H]	382
C-O	C[O] + [CH2]C(Nc1ccc([N+](=O)[O-])cc1)C(=O)O	361
C-O	[CH3] + [O]CC(Nc1ccc([N+](=O)[O-])cc1)C(=O)O	357
C-C	COC[CH]Nc1ccc([N+](=O)[O-])cc1 + O=[C]O	343
C-H	COC[C](Nc1ccc([N+](=O)[O-])cc1)C(=O)O + [H]	340
C-N	COC[CH]C(=O)O + [NH]c1ccc([N+](=O)[O-])cc1	297
C-C	[CH2]OC + O=C(O)[CH]Nc1ccc([N+](=O)[O-])cc1	279

**CCCNC(=O)C(N)C1CC1**

bond	radicals formed	bond dissociation enthalpy (kJ/mol)
N-H	CCC[N]C(=O)C(N)C1CC1 + [H]	461
C-H	CCCNC(=O)C(N)C1[CH]C1 + [H]	457
C-H	CCCNC(=O)C(N)[C]1CC1 + [H]	448
C-H	[CH2]CCNC(=O)C(N)C1CC1 + [H]	425
N-H	CCCNC(=O)C([NH])C1CC1 + [H]	423
C-H	C[CH]CNC(=O)C(N)C1CC1 + [H]	415
C-N	CCC[NH] + NC([C]=O)C1CC1	415
C-N	[CH2]CC + [NH]C(=O)C(N)C1CC1	413
C-H	CC[CH]NC(=O)C(N)C1CC1 + [H]	389
C-C	[CH3] + [CH2]CNC(=O)C(N)C1CC1	379
C-C	CCCNC(=O)[CH]N + [CH]1CC1	367
C-C	[CH2]C + [CH2]NC(=O)C(N)C1CC1	345
C-C	CCCN[C]=O + N[CH]C1CC1	344
C-H	CCCNC(=O)[C](N)C1CC1 + [H]	342
C-N	CCCNC(=O)[CH]C1CC1 + [NH2]	336

**CCC([SiH3])Cl**

bond	radicals formed	bond dissociation enthalpy (kJ/mol)
C-H	[CH2]CC([SiH3])Cl + [H]	426
C-H	C[CH]C([SiH3])Cl + [H]	405
C-H	CC[C]([SiH3])Cl + [H]	386
Si-H	CCC([SiH2])Cl + [H]	386
C-C	[CH3] + [CH2]C([SiH3])Cl	370
C-C	[CH2]C + [SiH3][CH]Cl	349
C-Si	CC[CH]Cl + [SiH3]	340
C-Cl	CC[CH][SiH3] + [Cl]	339